## Bond strengths (calculated, gas phase, 298.15 K, some bonds left out, machine-learned potential, ±0.6 kcal/mol)

### C=Cc1cccc(C(=O)CN)c1

| bond | radicals formed | bond dissociation enthalpy (kcal/mol) |
| --- | --- | --- |
| C-H | C=Cc1cccc(C(=O)[CH]N)c1 + hydrogen atom, [H] | 75.6 |
| C-C | C=Cc1cccc([C]=O)c1 + [CH2]N | 77.5 |
| C-N | [CH2]C(=O)c1cccc(C=C)c1 + amino radical, [NH2] | 80.7 |
| C-C | C=Cc1c[c]ccc1 + NC[C]=O | 97.5 |
| N-H | C=Cc1cccc(C(=O)C[NH])c1 + hydrogen atom, [H] | 100.2 |
| C-H | C=[C]c1cccc(C(=O)CN)c1 + hydrogen atom, [H] | 103.4 |
| C-H | [CH]=Cc1cccc(C(=O)CN)c1 + hydrogen atom, [H] | 110.9 |
| C-H | C=Cc1[c]c(C(=O)CN)ccc1 + hydrogen atom, [H] | 111.0 |
| C-H | C=Cc1cc[c]c(C(=O)CN)c1 + hydrogen atom, [H] | 112.0 |
| C-H | C=Cc1[c]ccc(C(=O)CN)c1 + hydrogen atom, [H] | 112.3 |
| C-H | C=Cc1c[c]cc(C(=O)CN)c1 + hydrogen atom, [H] | 112.9 |
| C-C | vinyl radical, [CH]=C + NCC(=O)c1c[c]ccc1 | 115.9 |

### CN(C)C1CCCC(CN)N1

| bond | radicals formed | bond dissociation enthalpy (kcal/mol) |
| --- | --- | --- |
| C-N | C[N]C + NCC1CCC[CH]N1 | 73.9 |
| C-C | CN(C)C1CCC[CH]N1 + [CH2]N | 76.9 |
| C-N | methyl radical, [CH3] + C[N]C1CCCC(CN)N1 | 79.3 |
| C-N | [CH2]C1CCCC(N(C)C)N1 + amino radical, [NH2] | 87.9 |
| C-H | CN(C)C1CCC[C](CN)N1 + hydrogen atom, [H] | 90.1 |
| C-H | CN(C)[C]1CCCC(CN)N1 + hydrogen atom, [H] | 91.0 |
| C-H | [CH2]N(C)C1CCCC(CN)N1 + hydrogen atom, [H] | 91.2 |
| C-H | CN(C)C1CCCC([CH]N)N1 + hydrogen atom, [H] | 93.6 |
| N-H | CN(C)C1CCCC(CN)[N]1 + hydrogen atom, [H] | 95.4 |
| C-H | CN(C)C1C[CH]CC(CN)N1 + hydrogen atom, [H] | 98.9 |
| N-H | CN(C)C1CCCC(C[NH])N1 + hydrogen atom, [H] | 99.5 |
| C-H | CN(C)C1[CH]CCC(CN)N1 + hydrogen atom, [H] | 100.3 |
| C-H | CN(C)C1CC[CH]C(CN)N1 + hydrogen atom, [H] | 101.2 |

### CS(=O)(=O)C1CC(C(N)=O)C(=O)O1

| bond | radicals formed | bond dissociation enthalpy (kcal/mol) |
| --- | --- | --- |
| C-S | C[S](=O)=O + NC(=O)C1C[CH]OC1=O | 69.0 |
| C-S | methyl radical, [CH3] + NC(=O)C1CC([S](=O)=O)OC1=O | 73.2 |
| C-C | CS(=O)(=O)C1C[CH]C(=O)O1 + N[C]=O | 84.1 |
| C-H | CS(=O)(=O)C1C[C](C(N)=O)C(=O)O1 + hydrogen atom, [H] | 90.8 |
| C-H | CS(=O)(=O)C1[CH]C(C(N)=O)C(=O)O1 + hydrogen atom, [H] | 100.1 |
| C-H | CS(=O)(=O)[C]1CC(C(N)=O)C(=O)O1 + hydrogen atom, [H] | 100.3 |
| C-N | CS(=O)(=O)C1CC([C]=O)C(=O)O1 + amino radical, [NH2] | 104.5 |
| C-H | [CH2]S(=O)(=O)C1CC(C(N)=O)C(=O)O1 + hydrogen atom, [H] | 104.9 |
| N-H | CS(=O)(=O)C1CC(C([NH])=O)C(=O)O1 + hydrogen atom, [H] | 115.2 |

### CSC1CCC(=O)C(CN)C1

| bond | radicals formed | bond dissociation enthalpy (kcal/mol) |
| --- | --- | --- |
| C-S | C[S] + NCC1C[CH]CCC1=O | 72.3 |
| C-S | methyl radical, [CH3] + NCC1CC([S])CCC1=O | 74.0 |
| C-C | CSC1C[CH]C(=O)CC1 + [CH2]N | 75.4 |
| C-N | [CH2]C1CC(SC)CCC1=O + amino radical, [NH2] | 87.2 |
| C-H | CSC1CCC(=O)[C](CN)C1 + hydrogen atom, [H] | 89.8 |
| C-H | CSC1C[CH]C(=O)C(CN)C1 + hydrogen atom, [H] | 92.1 |
| C-H | CSC1CCC(=O)C([CH]N)C1 + hydrogen atom, [H] | 92.3 |
| C-H | CS[C]1CCC(=O)C(CN)C1 + hydrogen atom, [H] | 92.5 |
| C-H | [CH2]SC1CCC(=O)C(CN)C1 + hydrogen atom, [H] | 93.5 |
| C-H | CSC1[CH]CC(=O)C(CN)C1 + hydrogen atom, [H] | 97.5 |
| C-H | CSC1[CH]C(CN)C(=O)CC1 + hydrogen atom, [H] | 99.1 |
| N-H | CSC1CCC(=O)C(C[NH])C1 + hydrogen atom, [H] | 99.9 |

### CC(C)c1c[nH]c2cc(C(F)(F)F)ccc12

| bond | radicals formed | bond dissociation enthalpy (kcal/mol) |
| --- | --- | --- |
| C-C | methyl radical, [CH3] + C[CH]c1c[nH]c2cc(C(F)(F)F)ccc12 | 76.7 |
| C-H | C[C](C)c1c[nH]c2cc(C(F)(F)F)ccc12 + hydrogen atom, [H] | 87.5 |
| N-H | CC(C)C1=C[N]c2cc(C(F)(F)F)ccc21 + hydrogen atom, [H] | 91.9 |
| C-H | [CH2]C(C)c1c[nH]c2cc(C(F)(F)F)ccc12 + hydrogen atom, [H] | 101.9 |
| C-C | isopropyl radical, C[CH]C + FC(F)(F)c1ccc2[c]c[nH]c2c1 | 108.7 |
| C-C | CC(C)c1c[nH]c2c[c]ccc12 + F[C](F)F | 112.0 |
| C-H | CC(C)c1c[nH]c2cc(C(F)(F)F)c[c]c12 + hydrogen atom, [H] | 113.2 |
| C-H | CC(C)c1c[nH]c2cc(C(F)(F)F)[c]cc12 + hydrogen atom, [H] | 114.4 |
| C-H | CC(C)c1c[nH]c2[c]c(C(F)(F)F)ccc12 + hydrogen atom, [H] | 114.8 |
| C-H | CC(C)c1[c][nH]c2cc(C(F)(F)F)ccc12 + hydrogen atom, [H] | 119.0 |
| C-F | CC(C)c1c[nH]c2cc([C](F)F)ccc12 + fluorine atom, [F] | 120.3 |

### Clc1ccc(-c2ccc(Br)[nH]2)cc1

| bond | radicals formed | bond dissociation enthalpy (kcal/mol) |
| --- | --- | --- |
| N-H | Clc1ccc(C2=CC=C(Br)[N]2)cc1 + hydrogen atom, [H] | 83.5 |
| C-Br | Clc1ccc(-c2cc[c][nH]2)cc1 + bromine atom, [Br] | 87.0 |
| C-Cl | chlorine atom, [Cl] + Brc1ccc(-c2cc[c]cc2)[nH]1 | 97.2 |
| C-H | Clc1c[c]c(-c2ccc(Br)[nH]2)cc1 + hydrogen atom, [H] | 111.8 |
| C-H | Clc1[c]cc(-c2ccc(Br)[nH]2)cc1 + hydrogen atom, [H] | 114.4 |
| C-H | Clc1ccc(-c2[c]cc(Br)[nH]2)cc1 + hydrogen atom, [H] | 119.2 |
| C-H | Clc1ccc(-c2c[c]c(Br)[nH]2)cc1 + hydrogen atom, [H] | 120.7 |
| C-C | Clc1cc[c]cc1 + Brc1cc[c][nH]1 | 127.2 |

### CC(=O)NCC(=O)C=C(O)C(F)(F)F

| bond | radicals formed | bond dissociation enthalpy (kcal/mol) |
| --- | --- | --- |
| C-C | [CH2]NC(C)=O + O=[C]C=C(O)C(F)(F)F | 83.6 |
| C-C | methyl radical, [CH3] + O=[C]NCC(=O)C=C(O)C(F)(F)F | 89.6 |
| C-N | CC([NH])=O + [CH2]C(=O)C=C(O)C(F)(F)F | 89.8 |
| O-H | CC(=O)NCC(=O)C=C([O])C(F)(F)F + hydrogen atom, [H] | 96.7 |
| C-N | acetyl radical, C[C]=O + [NH]CC(=O)C=C(O)C(F)(F)F | 97.2 |
| C-H | [CH2]C(=O)NCC(=O)C=C(O)C(F)(F)F + hydrogen atom, [H] | 98.5 |
| N-H | CC(=O)[N]CC(=O)C=C(O)C(F)(F)F + hydrogen atom, [H] | 109.0 |
| C-C | CC(=O)NC[C]=O + [CH]=C(O)C(F)(F)F | 109.1 |
| C-F | CC(=O)NCC(=O)C=C(O)[C](F)F + fluorine atom, [F] | 116.0 |
| C-H | CC(=O)NCC(=O)[C]=C(O)C(F)(F)F + hydrogen atom, [H] | 118.0 |
| C-O | CC(=O)NCC(=O)C=[C]C(F)(F)F + hydroxyl radical, [OH] | 120.3 |

### O=C(CCl)OCC(F)(F)F

| bond | radicals formed | bond dissociation enthalpy (kcal/mol) |
| --- | --- | --- |
| C-Cl | [CH2]C(=O)OCC(F)(F)F + chlorine atom, [Cl] | 75.9 |
| C-O | [O]C(=O)CCl + [CH2]C(F)(F)F | 88.0 |
| C-C | O=[C]OCC(F)(F)F + [CH2]Cl | 88.7 |
| C-H | O=C([CH]Cl)OCC(F)(F)F + hydrogen atom, [H] | 91.3 |
| C-C | [CH2]OC(=O)CCl + F[C](F)F | 96.2 |
| C-O | O=[C]CCl + [O]CC(F)(F)F | 97.6 |
| C-H | O=C(CCl)O[CH]C(F)(F)F + hydrogen atom, [H] | 100.3 |
| C-F | O=C(CCl)OC[C](F)F + fluorine atom, [F] | 126.7 |